**Conformers, calculated (isolated molecules, atoms numbered as in the SMILES, hydrogens last, from a machine-learned potential, ±0.1 kcal/mol)**

CS(=O)(=O)c1cccc(NCCO)c1:

conformer: shape | energy above the lowest (kcal/mol)
- 1: C1-S2-C5-C6 88°; C8-C9-N10-C11 163°; C9-N10-C11-C12 -177°; N10-C11-C12-O13 59°; C11-C12-O13-H26 -176° | 0.00
- 2: C1-S2-C5-C6 -88°; C8-C9-N10-C11 -158°; C9-N10-C11-C12 67°; N10-C11-C12-O13 61°; C11-C12-O13-H26 -169° | 0.21
- 3: C1-S2-C5-C6 86°; C8-C9-N10-C11 -18°; C9-N10-C11-C12 -175°; N10-C11-C12-O13 59°; C11-C12-O13-H26 -175° | 0.40
- 4: C1-S2-C5-C6 89°; C8-C9-N10-C11 166°; C9-N10-C11-C12 90°; N10-C11-C12-O13 58°; C11-C12-O13-H26 -52° | 0.48
- 5: C1-S2-C5-C6 -86°; C8-C9-N10-C11 -18°; C9-N10-C11-C12 91°; N10-C11-C12-O13 59°; C11-C12-O13-H26 -53° | 0.77

CS(=O)(=O)c1cccc(NCF)c1:

- 1: C1-S2-C5-C6 94°; C8-C9-N10-C11 -176°; C9-N10-C11-F12 68° | 0.00
- 2: C1-S2-C5-C6 -85°; C8-C9-N10-C11 2°; C9-N10-C11-F12 69° | 0.18
- 3: C1-S2-C5-C6 -85°; C8-C9-N10-C11 -175°; C9-N10-C11-F12 68° | 0.68

CS(=O)(=O)c1cccc(NCS)c1:

- 1: C1-S2-C5-C6 -90°; C8-C9-N10-C11 -158°; C9-N10-C11-S12 67°; N10-C11-S12-H23 -71° | 0.00
- 2: C1-S2-C5-C6 87°; C8-C9-N10-C11 22°; C9-N10-C11-S12 69°; N10-C11-S12-H23 -63° | 0.44
- 3: C1-S2-C5-C6 -87°; C8-C9-N10-C11 -162°; C9-N10-C11-S12 63°; N10-C11-S12-H23 76° | 1.34
- 4: C1-S2-C5-C6 -88°; C8-C9-N10-C11 166°; C9-N10-C11-S12 -174°; N10-C11-S12-H23 -67° | 1.78
- 5: C1-S2-C5-C6 87°; C8-C9-N10-C11 17°; C9-N10-C11-S12 171°; N10-C11-S12-H23 66° | 1.94